## Calculated deprotonation enthalpies (gas phase, 298.15 K, machine-learned potential, ±2 kJ/mol)

### COC(=O)CC(C)N(C)C

| ion formed | atom | deprotonation enthalpy (kJ/mol) |
| --- | --- | --- |
| COC(=O)[CH-]C(C)N(C)C | C | 1538 |

### COC(=O)CC(C)N=[N+]=[N-]

| ion formed | atom | deprotonation enthalpy (kJ/mol) |
| --- | --- | --- |
| COC(=O)[CH-]C(C)N=[N+]=[N-] | C | 1498 |

### COC(=O)CC(C)OC

| ion formed | atom | deprotonation enthalpy (kJ/mol) |
| --- | --- | --- |
| COC(=O)[CH-]C(C)OC | C | 1522 |

### COC(=O)CC(C)S

| ion formed | atom | deprotonation enthalpy (kJ/mol) |
| --- | --- | --- |
| COC(=O)CC(C)[S-] | S | 1462 |
| COC(=O)[CH-]C(C)S | C | 1516 |

### COC(=O)CC(C)[N+](=O)[O-]

| ion formed | atom | deprotonation enthalpy (kJ/mol) |
| --- | --- | --- |
| COC(=O)C[C-](C)[N+](=O)[O-] | C | 1472 |
| COC(=O)[CH-]C(C)[N+](=O)[O-] | C | 1485 |

### COC(=O)CC(C)c1ccccc1

| ion formed | atom | deprotonation enthalpy (kJ/mol) |
| --- | --- | --- |
| COC(=O)[CH-]C(C)c1ccccc1 | C | 1537 |

### COC(C)CC#N

| ion formed | atom | deprotonation enthalpy (kJ/mol) |
| --- | --- | --- |
| COC(C)[CH-]C#N | C | 1528 |

### COC(C)CC(=O)O

| ion formed | atom | deprotonation enthalpy (kJ/mol) |
| --- | --- | --- |
| COC(C)CC(=O)[O-] | O | 1434 |
| COC(C)[CH-]C(=O)O | C | 1523 |

### COC(C)CC(N)=O

| ion formed | atom | deprotonation enthalpy (kJ/mol) |
| --- | --- | --- |
| COC(C)CC([NH-])=O | N | 1501 |
| COC(C)[CH-]C(N)=O | C | 1539 |